Torsional profiles of FC(F)[C@@H]1CC=CCC1 (computed, gas phase, the rest relaxed at each angle, atoms numbered as in the SMILES, hydrogens last, from a machine-learned potential, ±0.1 kcal/mol)

F1-C2-C4-C5 angle (degrees): relative energy (kcal/mol)
-150: 1.7
-120: 4.2
-90: 2.4
-60: 0.0
-30: 1.8
0: 4.2
30: 2.4
60: 0.2
90: 2.4
120: 5.4
150: 3.4
180: 0.4